Deprotonation enthalpies, computed (isolated molecules, 298.15 K, machine-learned potential, ±3 kJ/mol)

OCc1cc(Br)no1:

ion formed: atom, deprotonation enthalpy (kJ/mol)
[O-]Cc1cc(Br)no1: O, 1494

COc1ccc(CNC(=O)CCC(=O)O)cc1:

COc1ccc(CNC(=O)CCC(=O)[O-])cc1: O, 1385
COc1ccc(C[N-]C(=O)CCC(=O)O)cc1: N, 1416
COc1ccc(CNC(=O)[CH-]CC(=O)O)cc1: C, 1468
COc1ccc(CNC(=O)C[CH-]C(=O)O)cc1: C, 1472

C#Cc1cc2cccc(C)c2c(C(=O)NC2CCCCC2)n1:

C#Cc1cc2cccc(C)c2c(C(=O)[N-]C2CCCCC2)n1: N, 1466
[C-]#Cc1cc2cccc(C)c2c(C(=O)NC2CCCCC2)n1: C, 1522

COc1ccc(C(CO)CO)cc1:

COc1ccc(C(C[O-])CO)cc1: O, 1488